Conformers, computed (gas phase, atoms numbered as in the SMILES, hydrogens last, ±0.4 kJ/mol):

CNc1cccc(S(N)(=O)=O)c1/C=N\c1ccccc1

| conformer | shape | relative energy (kJ/mol) |
| --- | --- | --- |
| 1 | C1-N2-C3-C4 -22°; C6-C7-S8-N9 115°; C7-S8-N9-H28 115°; C7-C12-C13-N14 121°; C13-N14-C15-C16 -50° | 0.0 |
| 2 | C1-N2-C3-C4 -22°; C6-C7-S8-N9 -119°; C7-S8-N9-H28 101°; C7-C12-C13-N14 123°; C13-N14-C15-C16 -52° | 1.8 |
| 3 | C1-N2-C3-C4 -21°; C6-C7-S8-N9 -8°; C7-S8-N9-H28 120°; C7-C12-C13-N14 121°; C13-N14-C15-C16 -54° | 6.4 |

NS(=O)(=O)[C@H]1C[C@H]2[C@@H](CC[C@@H]2OC(F)(F)F)c2cncnc21

| conformer | shape | relative energy (kJ/mol) |
| --- | --- | --- |
| 1 | H23-N1-S2-O3 -66°; N1-S2-C5-C6 165°; C10-C11-O12-C13 92°; C11-O12-C13-F14 -55°; hydrogen bond N1-H···N21 2.19 Å | 0.0 |
| 2 | H23-N1-S2-O3 168°; N1-S2-C5-C6 164°; C10-C11-O12-C13 121°; C11-O12-C13-F14 -179°; hydrogen bond N1-H···N21 2.20 Å | 1.0 |
| 3 | H23-N1-S2-O3 -66°; N1-S2-C5-C6 165°; C10-C11-O12-C13 176°; C11-O12-C13-F14 76°; hydrogen bond N1-H···N21 2.19 Å | 5.9 |
| 4 | H23-N1-S2-O3 -176°; N1-S2-C5-C6 156°; C10-C11-O12-C13 91°; C11-O12-C13-F14 65° | 6.8 |
| 5 | H23-N1-S2-O3 -66°; N1-S2-C5-C6 165°; C10-C11-O12-C13 -83°; C11-O12-C13-F14 47°; hydrogen bond N1-H···N21 2.20 Å | 12.5 |

NS(=O)(=O)[C@H]1C[C@@H]2[C@H](OC(F)(F)F)CC[C@H]2c2cncnc21

| conformer | shape | relative energy (kJ/mol) |
| --- | --- | --- |
| 1 | H23-N1-S2-O3 167°; N1-S2-C5-C6 165°; C7-C8-O9-C10 149°; C8-O9-C10-F11 -64°; hydrogen bond N1-H···N21 2.19 Å | 0.0 |
| 2 | H23-N1-S2-O3 -46°; N1-S2-C5-C6 157°; C7-C8-O9-C10 147°; C8-O9-C10-F11 176°; hydrogen bond N1-H···N21 2.29 Å | 7.2 |
| 3 | H23-N1-S2-O3 -178°; N1-S2-C5-C6 157°; C7-C8-O9-C10 124°; C8-O9-C10-F11 60°; hydrogen bond N1-H···N21 2.29 Å | 7.8 |

CC(C)[C@H]1CCCC[C@H]([C@H](C)Br)CC1

| conformer | shape | relative energy (kJ/mol) |
| --- | --- | --- |
| 1 | C1-C2-C4-C5 55°; C8-C9-C10-C11 -175° | 0.0 |
| 2 | C1-C2-C4-C5 170°; C8-C9-C10-C11 62° | 6.5 |
| 3 | C1-C2-C4-C5 169°; C8-C9-C10-C11 -179° | 7.6 |
| 4 | C1-C2-C4-C5 -75°; C8-C9-C10-C11 -76° | 10.5 |
| 5 | C1-C2-C4-C5 170°; C8-C9-C10-C11 -72° | 10.8 |